Computed enthalpies of homolysis (isolated molecules, 298.15 K, from a machine-learned potential, ±2 kJ/mol)

OCC=Cc1cccc(F)c1:

bond: radicals formed | enthalpy of homolysis (kJ/mol)
- C-O: hydroxyl radical ([OH]) + [CH2]C=Cc1cccc(F)c1 | 312.2
- C-H: O[CH]C=Cc1cccc(F)c1 + hydrogen atom ([H]) | 317.2
- C-C: [CH2]O + [CH]=Cc1cccc(F)c1 | 409.1
- C-H: OCC=[C]c1cccc(F)c1 + hydrogen atom ([H]) | 436.2
- O-H: [O]CC=Cc1cccc(F)c1 + hydrogen atom ([H]) | 440.2
- C-H: OC[C]=Cc1cccc(F)c1 + hydrogen atom ([H]) | 458.1
- C-H: OCC=Cc1c[c]cc(F)c1 + hydrogen atom ([H]) | 472.7
- C-H: OCC=Cc1[c]ccc(F)c1 + hydrogen atom ([H]) | 473.5
- C-H: OCC=Cc1[c]c(F)ccc1 + hydrogen atom ([H]) | 480.8
- C-H: OCC=Cc1cc[c]c(F)c1 + hydrogen atom ([H]) | 483.7
- C-C: [CH]=CCO + Fc1c[c]ccc1 | 488.8
- C-F: OCC=Cc1c[c]ccc1 + fluorine atom ([F]) | 528.8

OCC=Cc1cccc(O)c1:

- C-O: hydroxyl radical ([OH]) + [CH2]C=Cc1cccc(O)c1 | 313.4
- C-H: O[CH]C=Cc1cccc(O)c1 + hydrogen atom ([H]) | 319.6
- O-H: [O]c1cccc(C=CCO)c1 + hydrogen atom ([H]) | 369.5
- C-C: [CH2]O + [CH]=Cc1cccc(O)c1 | 408.7
- C-H: OCC=[C]c1cccc(O)c1 + hydrogen atom ([H]) | 436.5
- O-H: [O]CC=Cc1cccc(O)c1 + hydrogen atom ([H]) | 442.6
- C-H: OC[C]=Cc1cccc(O)c1 + hydrogen atom ([H]) | 457.3
- C-O: OCC=Cc1c[c]ccc1 + hydroxyl radical ([OH]) | 466.5
- C-H: OCC=Cc1c[c]cc(O)c1 + hydrogen atom ([H]) | 471.9
- C-H: OCC=Cc1[c]c(O)ccc1 + hydrogen atom ([H]) | 472.6
- C-H: OCC=Cc1[c]ccc(O)c1 + hydrogen atom ([H]) | 474.2
- C-H: OCC=Cc1cc[c]c(O)c1 + hydrogen atom ([H]) | 475.6
- C-C: [CH]=CCO + Oc1c[c]ccc1 | 488.8

OCC=Cc1cccc(S)c1:

- C-O: hydroxyl radical ([OH]) + [CH2]C=Cc1cccc(S)c1 | 313.1
- C-H: O[CH]C=Cc1cccc(S)c1 + hydrogen atom ([H]) | 317.2
- S-H: OCC=Cc1cccc([S])c1 + hydrogen atom ([H]) | 336.7
- C-S: OCC=Cc1c[c]ccc1 + sulfanyl radical ([SH]) | 366.5
- C-C: [CH2]O + [CH]=Cc1cccc(S)c1 | 408.7
- C-H: OCC=[C]c1cccc(S)c1 + hydrogen atom ([H]) | 436.2
- O-H: [O]CC=Cc1cccc(S)c1 + hydrogen atom ([H]) | 442.5
- C-H: OC[C]=Cc1cccc(S)c1 + hydrogen atom ([H]) | 458.0
- C-H: OCC=Cc1c[c]cc(S)c1 + hydrogen atom ([H]) | 471.0
- C-H: OCC=Cc1[c]ccc(S)c1 + hydrogen atom ([H]) | 472.3
- C-H: OCC=Cc1[c]c(S)ccc1 + hydrogen atom ([H]) | 472.4
- C-H: OCC=Cc1cc[c]c(S)c1 + hydrogen atom ([H]) | 473.5
- C-C: [CH]=CCO + Sc1c[c]ccc1 | 488.1

OCCC=Cc1cccc(Cc2ccccc2)c1:

- C-C: [CH2]O + [CH2]C=Cc1cccc(Cc2ccccc2)c1 | 287.4
- C-H: OCCC=Cc1cccc([CH]c2ccccc2)c1 + hydrogen atom ([H]) | 348.2
- C-H: OC[CH]C=Cc1cccc(Cc2ccccc2)c1 + hydrogen atom ([H]) | 349.7
- C-C: [CH2]c1cccc(C=CCCO)c1 + phenyl radical ([c]1ccccc1) | 379.8
- C-C: OCCC=Cc1c[c]ccc1 + benzyl radical ([CH2]c1ccccc1) | 380.3
- C-H: O[CH]CC=Cc1cccc(Cc2ccccc2)c1 + hydrogen atom ([H]) | 397.0
- C-O: hydroxyl radical ([OH]) + [CH2]CC=Cc1cccc(Cc2ccccc2)c1 | 400.5
- C-C: [CH2]CO + [CH]=Cc1cccc(Cc2ccccc2)c1 | 429.4
- C-H: OCCC=[C]c1cccc(Cc2ccccc2)c1 + hydrogen atom ([H]) | 435.5
- O-H: [O]CCC=Cc1cccc(Cc2ccccc2)c1 + hydrogen atom ([H]) | 443.5
- C-H: OCC[C]=Cc1cccc(Cc2ccccc2)c1 + hydrogen atom ([H]) | 452.2
- C-H: OCCC=Cc1[c]c(Cc2ccccc2)ccc1 + hydrogen atom ([H]) | 468.4
- C-H: OCCC=Cc1c[c]cc(Cc2ccccc2)c1 + hydrogen atom ([H]) | 470.7
- C-H: OCCC=Cc1cccc(Cc2c[c]ccc2)c1 + hydrogen atom ([H]) | 470.9
- C-H: OCCC=Cc1cccc(Cc2[c]cccc2)c1 + hydrogen atom ([H]) | 471.7
- C-H: OCCC=Cc1cc[c]c(Cc2ccccc2)c1 + hydrogen atom ([H]) | 471.9
- C-H: OCCC=Cc1cccc(Cc2cc[c]cc2)c1 + hydrogen atom ([H]) | 472.3
- C-H: OCCC=Cc1[c]ccc(Cc2ccccc2)c1 + hydrogen atom ([H]) | 473.5
- C-C: [CH]=CCCO + [c]1cccc(Cc2ccccc2)c1 | 489.8